One bond to hydrogen stretched or pressed: calculated positions (Å) and forces (meV/Å, ±9); atoms in the order of the SMILES, hydrogens last

molecule                               bond    relaxed length (Å)  length (Å)  force on H, away from its neighbour (meV/Å)  energy above the relaxed shape (meV)
CC(C)(C)[C@H]1C=C1c1ccc(Cl)cc1         C9–H26  1.081               1.298       -4181                                        552
COC(=O)C[C@](N)(C#N)NC(C)=O            N7–H20  1.012               1.113       -3192                                        179
O=C=C(CO)CCF                           C7–H15  1.089               1.415       -4448                                        989
FC(F)(F)[C@@H]1CC[C@@H]([C@H]2CO2)CC1  C8–H19  1.096               1.206       -2530                                        155
N#C[C@H](CCCl)[C@@H]1CO1               C7–H15  1.085               0.998       3770                                         150
F[C@H]1O[C@H]1Oc1ccccc1                C9–H16  1.080               0.950       6757                                         387

**CC(C)(C)[C@H]1C=C1c1ccc(Cl)cc1**

atom x y z Fx Fy Fz
C1 -0.561 2.183 -0.536 -1 -7 -1
C2 0.358 1.936 0.654 -17 1 -16
C3 1.800 1.800 0.166 2 -15 11
C4 0.263 3.108 1.629 19 -18 10
C5 -0.032 0.662 1.399 37 16 6
C6 -1.457 0.193 1.507 -17 -32 -17
C7 -0.684 -0.514 0.732 -7 31 19
C8 -0.486 -1.636 -0.153 -231 77 104
C9 -1.565 -2.440 -0.541 -3405 803 1258
C10 -1.374 -3.521 -1.386 -244 9 65
C11 -0.092 -3.803 -1.847 59 41 10
Cl12 0.150 -5.150 -2.905 -12 7 11
C13 0.994 -3.022 -1.477 -23 15 15
C14 0.790 -1.939 -0.631 -31 -82 -53
H15 -0.523 1.353 -1.245 -1 5 5
H16 -1.598 2.302 -0.218 12 -1 -3
H17 -0.259 3.091 -1.060 -3 0 4
H18 1.885 1.009 -0.580 -3 1 -3
H19 2.470 1.563 0.993 -2 4 1
H20 2.144 2.730 -0.290 3 11 -6
H21 0.913 2.948 2.491 -12 8 -10
H22 -0.759 3.224 1.993 -10 4 6
H23 0.562 4.040 1.148 4 4 0
H24 0.631 0.462 2.244 1 0 2
H25 -2.419 0.355 1.958 11 1 -6
H26 -2.754 -2.161 -0.102 3837 -887 -1405
H27 -2.202 -4.144 -1.689 3 -5 -10
H28 1.979 -3.261 -1.847 18 -6 -9
H29 1.625 -1.322 -0.332 10 19 13

**COC(=O)C[C@](N)(C#N)NC(C)=O**

atom x y z Fx Fy Fz
C1 -2.627 1.320 2.419 -12 -2 -57
O2 -1.675 1.794 1.454 -14 11 33
C3 -1.430 0.949 0.457 25 16 -1
O4 -1.981 -0.119 0.326 -17 -33 -4
C5 -0.395 1.481 -0.502 12 33 5
C6 0.848 0.580 -0.510 19 128 -22
N7 1.397 0.536 0.835 637 2721 983
C8 1.793 1.166 -1.499 -9 1 -11
N9 2.486 1.730 -2.233 6 1 -4
N10 0.468 -0.745 -0.947 64 4 36
C11 1.406 -1.739 -0.995 60 -2 3
C12 0.878 -3.116 -1.294 18 2 9
O13 2.590 -1.511 -0.821 -63 -8 -2
H14 -2.241 0.431 2.909 8 -18 12
H15 -2.749 2.130 3.126 6 15 14
H16 -3.569 1.084 1.931 6 7 8
H17 -0.100 2.489 -0.218 -4 -26 -9
H18 -0.824 1.507 -1.502 -9 -4 -12
H19 2.226 -0.048 0.818 110 94 13
H20 1.705 1.557 1.155 -791 -2931 -994
H21 -0.498 -0.989 -0.789 -34 -8 10
H22 1.424 -3.513 -2.146 -10 0 0
H23 1.083 -3.756 -0.438 -4 7 -11
H24 -0.188 -3.122 -1.506 -9 -6 -3

**O=C=C(CO)CCF**

atom x y z Fx Fy Fz
O1 -1.412 -2.662 1.132 12 20 -23
C2 -0.899 -1.784 0.567 -9 -7 36
C3 -0.321 -0.805 -0.096 57 30 68
C4 1.036 -1.063 -0.707 22 -20 -14
O5 2.128 -0.603 0.063 -7 -22 5
C6 -1.017 0.528 -0.212 -187 268 -136
C7 -0.382 1.643 0.587 -1711 3144 -410
F8 0.882 1.939 0.068 -436 44 134
H9 1.191 -2.133 -0.831 -2 11 2
H10 1.047 -0.607 -1.701 -2 7 -11
H11 2.057 0.353 0.123 11 3 1
H12 -1.046 0.831 -1.261 -8 -14 8
H13 -2.053 0.443 0.120 12 9 2
H14 -0.243 1.363 1.629 -116 278 27
H15 -1.144 2.832 0.500 2366 -3754 311

**FC(F)(F)[C@@H]1CC[C@@H]([C@H]2CO2)CC1**

atom x y z Fx Fy Fz
F1 0.042 3.756 -1.590 1 -3 -8
C2 0.880 3.005 -0.863 -15 9 -2
F3 0.907 3.532 0.369 6 -5 4
F4 2.103 3.171 -1.385 4 -1 -1
C5 0.467 1.554 -0.855 10 16 -8
C6 -0.949 1.388 -0.307 -1 5 13
C7 -1.355 -0.081 -0.320 2 41 152
C8 -0.369 -0.942 0.464 -45 620 2102
C9 -0.772 -2.387 0.419 -17 49 158
C10 -0.613 -3.270 1.571 -43 22 -12
O11 -1.902 -2.754 1.214 38 -22 -13
C12 1.047 -0.760 -0.075 11 61 121
C13 1.464 0.707 -0.066 -6 -4 -12
H14 0.484 1.243 -1.904 3 1 10
H15 -0.977 1.765 0.718 -9 -12 -11
H16 -1.651 1.982 -0.891 2 0 -7
H17 -1.393 -0.439 -1.354 18 -24 -22
H18 -2.355 -0.201 0.096 -2 1 -5
H19 -0.395 -0.595 1.619 51 -727 -2423
H20 -0.772 -2.842 -0.569 7 19 -16
H21 -0.203 -2.864 2.488 8 5 1
H22 -0.494 -4.335 1.425 0 -19 -4
H23 1.751 -1.349 0.514 2 -6 -2
H24 1.091 -1.143 -1.100 -23 -5 -11
H25 1.496 1.070 0.965 2 -12 -3
H26 2.465 0.820 -0.481 -6 -5 -1

**N#C[C@H](CCCl)[C@@H]1CO1**

atom x y z Fx Fy Fz
N1 -0.924 2.439 1.201 -18 58 40
C2 -0.565 1.508 0.618 14 -65 -39
C3 -0.094 0.308 -0.083 -44 30 -73
C4 -0.283 -0.939 0.785 -20 -22 2
C5 -1.725 -1.200 1.167 19 -5 6
Cl6 -2.731 -1.513 -0.278 1 3 8
C7 1.356 0.479 -0.471 -2364 -475 -2711
C8 1.728 0.946 -1.801 -35 -30 -32
O9 1.808 -0.443 -1.453 43 -28 -78
H10 -0.683 0.197 -0.996 -2 0 18
H11 0.296 -0.828 1.705 1 -2 5
H12 0.118 -1.789 0.234 0 2 3
H13 -2.167 -0.349 1.678 0 -6 -6
H14 -1.805 -2.080 1.796 -2 12 -5
H15 1.990 0.626 0.286 2412 543 2846
H16 0.946 1.191 -2.509 9 -2 5
H17 2.682 1.435 -1.950 -14 -12 12

**F[C@H]1O[C@H]1Oc1ccccc1**

atom x y z Fx Fy Fz
F1 -3.693 -0.092 1.346 4 4 -1
C2 -3.329 -0.693 0.199 -6 -12 -2
O3 -2.730 0.132 -0.750 -5 10 -4
C4 -1.915 -0.851 -0.083 16 8 23
O5 -1.036 -0.403 0.859 -15 -2 2
C6 0.200 -0.012 0.389 7 -2 -19
C7 1.221 0.038 1.331 15 -7 47
C8 2.491 0.430 0.935 -110 -32 -17
C9 2.744 0.765 -0.393 -6033 -1815 1831
C10 1.712 0.717 -1.319 -72 -33 77
C11 0.428 0.335 -0.937 15 4 -10
H12 -4.102 -1.364 -0.151 -7 -1 -1
H13 -1.531 -1.624 -0.738 1 -6 -6
H14 1.004 -0.233 2.354 -10 2 -13
H15 3.287 0.467 1.664 10 2 8
H16 3.616 1.029 -0.662 6202 1882 -1912
H17 1.895 0.988 -2.349 5 0 4
H18 -0.379 0.336 -1.655 -17 -4 -6